Electron affinities of radicals (computed, gas phase, 298.15 K, from a machine-learned potential, ±0.02 eV):

radical: anion, electron affinity (eV)
[O]c1cccc(C(=O)OCBr)c1: O=C(OCBr)c1cccc([O-])c1, 2.698
O=C(OCBr)c1cccc([S])c1: O=C(OCBr)c1cccc([S-])c1, 2.735
[O]c1cccc(C(=O)OCC(F)(F)F)c1: O=C(OCC(F)(F)F)c1cccc([O-])c1, 2.782
O=C(OCC(F)(F)F)c1cccc([S])c1: O=C(OCC(F)(F)F)c1cccc([S-])c1, 2.757